Calculated reaction energies (gas phase, 298.15 K, from a machine-learned potential, ±0.03 eV)

| reaction | type | reaction enthalpy (eV) | ΔG (eV) |
| --- | --- | --- | --- |
| C=CNC(C=C)OC(C)=O + methane, C → propene, C=CC + C=CNCOC(C)=O | exchange of groups with methane | 0.184 | 0.092 |